## Heats of reaction (computed, gas phase, 298.15 K, ±0.03 eV)

reaction: heat of reaction (eV)
CSN1CCOCC1 + ClCl = CSN1CCOC(Cl)C1 + Cl: -1.372
ClC1CN(Br)CCO1 + O = OC1CN(Br)CCO1 + Cl: -0.077
ClC1CN(C2CC2)CCO1 = C1=CN(C2CC2)CCO1 + Cl: 0.572
ClC1CN(c2ccccc2)CCO1 + ClCl = Clc1ccccc1N1CCOC(Cl)C1 + Cl: -1.152
ClN1CCOC(Br)C1 + ClCl = ClN1CCOC(Cl)(Br)C1 + Cl: -1.283
ClN1CCOC(Cc2ccccc2)C1 + ClCl = ClC1CN(Cl)CC(Cc2ccccc2)O1 + Cl: -1.365
ClN1CCOC(c2ccccc2)C1 + O[N+](=O)[O-] = O=[N+]([O-])c1ccc(C2CN(Cl)CCO2)cc1 + O: -1.389
FC(F)(F)C1CN(C2CC2)CCO1 + [H][H] = CCCN1CCOC(C(F)(F)F)C1: -1.494
FC(F)(F)C1CN(Cc2ccccc2)CCO1 + ClCl = FC(F)(F)C1CN(Cc2cccc(Cl)c2)CCO1 + Cl: -1.364
FC(F)(F)C1CN(c2ccccc2)CCO1 + O[N+](=O)[O-] = O=[N+]([O-])c1ccc(N2CCOC(C(F)(F)F)C2)cc1 + O: -1.353
FC(F)(F)N1CCOC(Br)C1 + ClCl = FC(F)(F)N1CCOC(Cl)(Br)C1 + Cl: -1.249
FC(F)(F)N1CCOC(Cl)C1 + ClCl = FC(F)(F)N1CCOC(Cl)C1Cl + Cl: -1.294